**Bond dissociation enthalpies of C=C(F)COC=CCN, computed (gas phase, 298.15 K, ±0.5 kcal/mol)**

bond  radicals formed           bond dissociation enthalpy (kcal/mol)
C-O   [CH2]C(=C)F + NCC=C[O]    47.7
C-N   [CH2]C=COCC(=C)F + [NH2]  70.2
C-H   C=C(F)COC=C[CH]N + [H]    79.6
C-H   C=C(F)[CH]OC=CCN + [H]    85.8
C-C   [CH]=COCC(=C)F + [CH2]N   95.0
C-O   C=C(F)C[O] + [CH]=CCN     100.5
N-H   C=C(F)COC=CC[NH] + [H]    100.6
C-C   C=[C]F + [CH2]OC=CCN      101.9
C-H   C=C(F)CO[C]=CCN + [H]     109.7
C-H   C=C(F)COC=[C]CN + [H]     110.3
C-H   [CH]=C(F)COC=CCN + [H]    115.5
C-F   C=[C]COC=CCN + [F]        124.6